Reaction thermochemistry, calculated (isolated molecules, 298.15 K, ±0.7 kcal/mol):

| reaction | type | reaction enthalpy (kcal/mol) | ΔG (kcal/mol) | log10 K |
| --- | --- | --- | --- | --- |
| O=C(CCO)C(O)C(F)(F)F = C=CC(=O)C(O)C(F)(F)F + O | loss of water | 9.8 | -1.6 | 1.2 |
| O=C(CCO)C(O)C(F)(F)F + [H][H] = OCCC(O)C(O)C(F)(F)F | hydrogenation of the C=O bond | -16.6 | -6.7 | 4.9 |
| O=C(CCO)C(O)C(F)(F)F + NO = OCCC(=NO)C(O)C(F)(F)F + O | oxime formation | -10.9 | -9.1 | 6.7 |
| O=C(CCO)C(O)C(F)(F)F + ClCl = O=C(CCO)C(O)(Cl)C(F)(F)F + Cl | chlorination of a saturated carbon | -28.1 | -27.1 | 19.9 |
| FCc1ccn[nH]1 + ClCl = FC(Cl)c1ccn[nH]1 + Cl | chlorination of a saturated carbon | -29.6 | -28.9 | 21.2 |
| FCc1ccn[nH]1 + C = CF + Cc1ccn[nH]1 | exchange of groups with methane | 2.5 | 1.0 | -0.7 |
| FCc1ccn[nH]1 + ClCl = FCc1cc(Cl)n[nH]1 + Cl | chlorination of the aromatic ring | -27.5 | -27.0 | 19.8 |
| FCc1ccn[nH]1 + ClCl = FCc1[nH]ncc1Cl + Cl | chlorination of the aromatic ring | -26.3 | -25.9 | 19.0 |
| CC(=O)OC(N)C(=O)OCC(C)(C)C + ClCl = CC(=O)OC(N)C(=O)OC(Cl)C(C)(C)C + Cl | chlorination of a saturated carbon | -29.2 | -28.5 | 20.9 |
| CC(=O)OC(N)C(=O)OCC(C)(C)C + O = CC(=O)OC(N)C(=O)O + CC(C)(C)CO | hydrolysis of the C(=O)-O bond | 5.7 | 4.4 | -3.2 |
| CC(=O)OC(N)C(=O)OCC(C)(C)C + C = CC(=O)OC(C)N + CC(C)(C)COC=O | exchange of groups with methane | 4.4 | 1.4 | -1.0 |
| CC(=O)OC(N)C(=O)OCC(C)(C)C + ClCl = CC(=O)OC(N)(Cl)C(=O)OCC(C)(C)C + Cl | chlorination of a saturated carbon | -28.1 | -27.0 | 19.8 |
| O=C(O)c1cccc(C(=O)NCCl)c1 + O = NCCl + O=C(O)c1cccc(C(=O)O)c1 | hydrolysis of the C(=O)-N bond | 1.0 | 0.0 | 0.0 |
| O=C(O)c1cccc(C(=O)NCCl)c1 + CO = COC(=O)c1cccc(C(=O)NCCl)c1 + O | esterification with methanol | -5.2 | -3.9 | 2.8 |
| O=C(O)c1cccc(C(=O)NCCl)c1 + ClCl = O=C(O)c1cccc(C(=O)NC(Cl)Cl)c1 + Cl | chlorination of a saturated carbon | -25.8 | -25.1 | 18.4 |
| O=C(O)c1cccc(C(=O)NCCl)c1 + O = O=C(O)c1cccc(C(=O)NCO)c1 + Cl | exchange of chlorine for hydroxyl | 0.3 | 1.1 | -0.8 |
| C=CNC(C=C)c1ccc(N)cc1 + ClCl = C=CNC(Cl)(C=C)c1ccc(N)cc1 + Cl | chlorination of a saturated carbon | -31.1 | -30.5 | 22.4 |
| C=CNC(C=C)c1ccc(N)cc1 + O = C=CNC(CCO)c1ccc(N)cc1 | addition of water to the C=C bond | -9.7 | 1.8 | -1.3 |
| C=CNC(C=C)c1ccc(N)cc1 + C = C=CC + C=CNCc1ccc(N)cc1 | exchange of groups with methane | 4.3 | 1.5 | -1.1 |
| C=CNC(C=C)c1ccc(N)cc1 + C = C=CCNC=C + Cc1ccc(N)cc1 | exchange of groups with methane | 5.2 | 1.7 | -1.3 |
| Sc1ccncn1 + ClCl = Sc1ccnc(Cl)n1 + Cl | chlorination of the aromatic ring | -29.7 | -29.2 | 21.4 |
| Sc1ccncn1 + ClCl = Sc1ncncc1Cl + Cl | chlorination of the aromatic ring | -27.7 | -27.0 | 19.8 |
| Sc1ccncn1 + O[N+](=O)[O-] = O=[N+]([O-])c1cncnc1S + O | nitration of the aromatic ring with nitric acid | -23.1 | -21.5 | 15.8 |
| Sc1ccncn1 + O[N+](=O)[O-] = O=[N+]([O-])c1nccc(S)n1 + O | nitration of the aromatic ring with nitric acid | -24.1 | -22.8 | 16.7 |